## Computed isomers of C6H12F2O3 (gas phase, 298.15 K, machine-learned potential, ±0.9 kJ/mol)

isomer: enthalpy above the lowest of these (kJ/mol)
COCC[C@@H](O)[C@H](O)C(F)F: 0
COCC[C@@H](O)[C@@H](O)C(F)F: 5